Heats of reaction (computed, isolated molecules, 298.15 K, ±2 kJ/mol)

| reaction | heat of reaction (kJ/mol) |
| --- | --- |
| OCc1ccnc(S)c1 ⇌ O=Cc1ccnc(S)c1 + hydrogen ([H][H]) | 67.9 |
| OCc1ccnc(S)c1 + methane (C) ⇌ methanol (CO) + Cc1ccnc(S)c1 | 16.7 |